Relaxed molecules, computed positions (pm). Atoms in the order of the SMILES, hydrogens last

O=C/C=C/C=C\C=C\c1cccs1:

atom x y z
O1 -318.5 254.2 464.9
C2 -252.4 198.9 379.7
C3 -257.7 231.6 237.4
C4 -180.9 165.0 148.9
C5 -180.5 191.9 7.2
C6 -104.6 127.9 -84.9
C7 -10.2 21.9 -60.3
C8 60.7 -34.7 -160.2
C9 157.5 -141.0 -146.8
C10 229.9 -198.2 -248.8
C11 317.3 -300.7 -204.8
C12 310.3 -320.1 -69.8
S13 197.7 -214.4 4.2
H14 -182.2 117.7 406.4
H15 -325.1 310.7 206.9
H16 -115.8 87.0 187.1
H17 -247.1 270.1 -26.9
H18 -114.7 158.8 -188.4
H19 4.1 -13.1 41.1
H20 45.9 1.0 -261.5
H21 219.8 -166.6 -351.6
H22 382.2 -357.3 -269.8
H23 365.0 -390.8 -9.8

Double bonds: O1=C2, C3=C4, C5=C6, C7=C8
Aromatic bonds: C9:C10, C9:S13, C10:C11, C11:C12, C12:S13

Angles: O1–C2–C3 124°, C2–C3–C4 121°, C3–C4–C5 124°, C4–C5–C6 126°, C5–C6–C7 127°, C6–C7–C8 122°, C7–C8–C9 126°, C8–C9–C10 126°, C8–C9–S13 123°, C10–C9–S13 110°, C9–C10–C11 113°, C10–C11–C12 112°, C11–C12–S13 112°, C9–S13–C12 92°

C3=C4 E: C2 and C5 on opposite sides
C5=C6 Z: C4 and C7 on the same side
C7=C8 E: C6 and C9 on opposite sides

CS[C@@H]1N[C@H]1Br:

atom x y z
C1 -45.3 42.4 205.9
S2 -9.2 142.7 60.7
C3 -26.6 16.1 -62.1
N4 71.4 -94.9 -57.1
C5 77.3 0.5 -165.3
Br6 24.0 -53.1 -341.0
H7 -148.6 8.4 205.4
H8 22.7 -42.5 209.0
H9 -28.8 105.4 292.8
H10 -127.6 -9.2 -91.6
H11 27.1 -180.6 -88.4
H12 163.8 64.8 -168.5

Angles: C1–S2–C3 98°, S2–C3–N4 117°, S2–C3–C5 119°, N4–C3–C5 59°, C3–N4–C5 60°, C3–C5–N4 61°, C3–C5–Br6 118°, N4–C5–Br6 119°

O=[N+]([O-])/C=C/C=C\c1ccc([N+](=O)[O-])cc1:

atom x y z
O1 347.5 -178.9 126.6
N2 306.1 -293.8 119.5
O3 369.4 -393.7 151.5
C4 171.9 -317.6 69.8
C5 95.5 -215.8 28.9
C6 -37.3 -237.2 -24.4
C7 -123.9 -140.5 -60.1
C8 -106.7 4.5 -44.9
C9 -153.0 88.7 -146.7
C10 -138.8 226.2 -137.8
C11 -79.6 279.1 -24.1
N12 -64.8 424.8 -13.3
O13 -14.8 469.0 89.0
O14 -103.5 492.5 -107.3
C15 -35.4 199.4 80.2
C16 -49.5 61.8 69.3
H17 145.6 -422.0 70.2
H18 137.0 -116.2 33.7
H19 -66.8 -340.1 -40.8
H20 -216.1 -171.5 -108.0
H21 -199.3 45.4 -234.3
H22 -172.7 292.2 -216.1
H23 7.9 245.1 167.8
H24 -18.6 -1.1 151.5

Double bonds: O1=N2, C4=C5, C6=C7, N12=O13
Aromatic bonds: C8:C9, C8:C16, C9:C10, C10:C11, C11:C15, C15:C16

Angles: O1–N2–O3 125°, O1–N2–C4 119°, O3–N2–C4 116°, N2–C4–C5 121°, C4–C5–C6 122°, C5–C6–C7 126°, C6–C7–C8 127°, C7–C8–C9 119°, C7–C8–C16 122°, C9–C8–C16 119°, C8–C9–C10 121°, C9–C10–C11 118°, C10–C11–N12 119°, C10–C11–C15 122°, N12–C11–C15 119°, C11–N12–O13 118°, C11–N12–O14 117°, O13–N12–O14 125°, C11–C15–C16 119°, C8–C16–C15 121°

C4=C5 E: N2 and C6 on opposite sides
C6=C7 Z: C5 and C8 on the same side

CN(C[C@@H]1CO1)C(=O)CC#N:

atom x y z
C1 -141.9 80.4 -3.3
N2 -37.6 -21.0 -7.5
C3 -3.0 -73.3 -138.4
C4 106.4 4.2 -207.2
C5 209.5 76.3 -134.0
O6 100.6 146.6 -196.2
C7 21.9 -76.9 100.3
O8 110.9 -159.8 91.5
C9 -25.1 -31.7 238.8
C10 -166.3 -60.5 262.3
N11 -278.6 -83.7 277.8
H12 -240.7 35.7 -14.8
H13 -139.4 134.8 90.5
H14 -123.6 151.4 -83.5
H15 29.1 -176.7 -126.9
H16 -93.0 -71.2 -200.0
H17 130.0 -31.5 -306.9
H18 305.9 92.4 -180.2
H19 207.5 75.6 -26.0
H20 35.4 -86.3 310.5
H21 -7.9 75.0 253.0

Double bond: C7=O8
Triple bond: C10#N11

Angles: C1–N2–C3 117°, C1–N2–C7 125°, C3–N2–C7 118°, N2–C3–C4 114°, C3–C4–C5 123°, C3–C4–O6 117°, C5–C4–O6 60°, C4–C5–O6 59°, C4–O6–C5 61°, N2–C7–O8 123°, N2–C7–C9 118°, O8–C7–C9 119°, C7–C9–C10 113°, C9–C10–N11 178°